Geometry, computed (gas phase, Å, at the energy minimum)

28
C11H10N2O5
H -0.9595 0.0719 2.2386
H -0.3347 0.3903 -2.4791
O -1.2860 3.3298 -1.6081
C -0.1456 -0.4903 1.8059
C 1.9573 -1.9334 0.6718
N -3.8201 0.6397 -2.3843
C -0.4892 1.0571 -1.6322
H -2.4192 -1.0049 0.3483
C 2.0583 -1.3926 1.9424
C 0.7777 -1.7370 -0.0341
C -0.2812 -1.0156 0.5184
H 2.7824 -2.4916 0.2592
O 3.3655 -1.1064 3.8186
O -1.8952 1.4661 0.3078
H 0.0383 3.6293 -3.4356
H 1.1482 -0.2761 3.5205
C -1.5440 -0.8072 -0.2703
H 0.6782 -2.1581 -1.0259
O 4.1933 -2.2316 2.1630
C -0.6097 2.4732 -2.1254
C -1.7032 0.6269 -0.8019
C -2.9037 0.6449 -1.6791
N 3.3008 -1.5925 2.6998
C 1.0260 -0.6739 2.5257
O 0.1474 2.6973 -3.2030
H -1.5729 -1.4941 -1.1159
H -1.9060 2.3740 -0.0288
H 0.3968 1.0046 -0.9965
SMILES: N#C[C@](O)(CC(=O)O)Cc1ccc([N+](=O)[O-])cc1